**Calculated vibrations of O=C(/C=C/[C@@H](O)[C@H]1CO1)Oc1ccccc1, C12H12O4 (gas phase, harmonic)**

Vibrational wavenumbers, cm⁻¹: 14, 24, 49, 61, 67, 117, 147, 170, 232, 249, 286, 296, 317, 411, 417, 447, 478, 506, 579, 614, 623, 649, 699, 725, 748, 785, 813, 838, 841, 864, 915, 917, 923, 980, 981, 1000, 1003, 1021, 1025, 1042, 1045, 1094, 1104, 1159, 1166, 1172, 1172, 1177, 1185, 1238, 1263, 1286, 1314, 1322, 1324, 1336, 1348, 1424, 1445, 1491, 1529, 1530, 1645, 1649, 1714, 1797, 3040, 3128, 3142, 3160, 3188, 3196, 3206, 3213, 3218, 3222, 3229, 3758
Zero-point energy: 5.982 eV
Entropy at 298.15 K (vibrations below 60 cm^-1 counted as 60): 512.7 J/(mol K)
Rotational constants (GHz): 1.979, 0.176, 0.171